Geometry, computed (gas phase, Å, at the energy minimum):

48
C17H28O3
H -3.946 -1.084 -1.559
C 0.449 -0.873 -0.758
H 0.552 -3.546 -2.994
C -2.530 0.513 -1.745
C -1.223 1.100 -1.226
H 1.349 0.482 4.534
H -1.128 2.108 -1.632
H 2.151 -1.675 0.284
H -1.790 1.898 2.524
C -0.569 2.110 0.821
C 0.027 -2.210 -1.386
H 0.851 0.508 2.150
H 3.840 -1.232 -1.472
H 0.199 -2.979 -0.624
H 0.243 3.955 2.420
C 2.776 -1.223 -1.715
C 0.861 -2.570 -2.614
H -0.071 -0.792 0.196
C 2.354 -2.564 -2.305
C 1.954 -0.906 -0.471
H 2.926 -2.784 -3.208
H -1.789 -3.243 -1.938
O -2.191 -1.692 -0.648
O 0.199 2.837 0.241
C 0.075 0.365 -1.592
C -1.452 -2.222 -1.732
C -0.112 3.180 3.095
H -0.637 -0.140 2.832
C 0.556 1.140 4.181
H 2.577 -3.358 -1.586
H -0.870 3.618 3.743
H -0.248 1.127 4.922
C -0.726 2.001 2.314
H -3.499 -0.329 -0.026
C -3.109 -0.674 -0.981
H 2.263 0.049 -0.041
H 0.874 1.100 -1.489
O -1.374 1.227 0.203
C 1.017 2.575 3.939
H 0.660 -1.849 -3.413
H 1.944 2.562 3.362
C 0.013 0.732 2.815
H -2.387 0.277 -2.801
H -1.620 -1.639 -2.641
H 0.019 0.131 -2.659
H 2.631 -0.437 -2.463
H 1.203 3.132 4.855
H -3.294 1.293 -1.712
SMILES: O=C(O[C@@H]1CCOC[C@H]2CCCC[C@H]2C1)C1CCCC1

40
C15H20N2O3
C 0.623 1.943 0.548
C -0.826 1.759 0.220
H -3.502 -2.423 -1.974
C -2.830 -1.830 -1.353
C 3.561 0.556 -1.022
O 1.021 2.783 1.322
C 3.291 -0.410 1.595
C -3.611 -0.689 -0.708
O 1.428 1.141 -0.155
H 3.728 -0.598 2.572
H -2.901 -3.411 0.104
H -2.082 -1.408 -2.029
H 3.080 0.722 -1.985
C -0.669 -0.762 0.291
C -2.798 0.540 -0.364
H -0.856 -2.601 1.375
H -3.506 3.726 -0.343
H 0.087 -0.531 1.039
H 2.259 -0.795 1.577
N -3.494 1.678 -0.492
H 3.019 2.454 -0.097
O 4.048 -1.117 0.652
H -4.123 -1.049 0.190
H -0.113 -1.058 -0.603
C -1.441 0.515 0.021
H -2.257 -1.567 1.493
C 2.875 1.387 0.044
H 2.926 1.571 2.055
C -1.560 2.933 0.109
C -1.502 -1.938 0.798
H -1.411 -3.356 -0.817
H -1.089 3.887 0.293
H -4.393 -0.334 -1.377
H 4.597 0.882 -1.083
N 3.350 1.014 1.327
C 3.517 -0.917 -0.648
C -2.894 2.839 -0.243
H 4.123 -1.512 -1.325
C -2.160 -2.733 -0.324
H 2.485 -1.288 -0.683
SMILES: O=C(O[C@@H]1CCOCN1)c1ccnc2c1CCCCC2